Geometry of C1C[C@@H]2CCN[C@@H]2C1, C7H13N, computed (gas phase, Å, at the energy minimum)

21
C1C[C@@H]2CCN[C@@H]2C1
H -2.0700 1.6864 1.3028
C 1.6796 0.2211 -0.2432
H 1.8075 0.0060 -2.4240
N -0.0614 -0.4771 -1.5760
C 1.3973 -0.5003 -1.5513
H 0.5662 1.5797 1.7954
H 1.5381 1.2927 -0.3905
H 2.6891 0.0564 0.1297
H 1.8085 -1.5194 -1.5154
H 1.0156 -1.1150 1.3286
C -1.3134 1.1585 0.7245
C -0.5040 -0.8850 -0.2377
H -0.4458 -1.0768 -2.2927
H -0.4373 0.3176 2.5023
H -2.3034 -0.7461 0.9478
C 0.5993 -0.3235 0.7069
C -1.7976 -0.1772 0.1639
H -2.4798 -0.0755 -0.6792
H -0.5866 -1.9739 -0.1502
H -1.0036 1.8027 -0.0996
C -0.0982 0.7486 1.5580

Rotational constants (GHz): 3.535, 2.059, 1.581